Distorted molecules, computed positions (Å), relaxed positions (Å), forces (meV/Å, ±9) and work on the way back, half of force times distance (meV). Atoms in the order of the SMILES, hydrogens last

## O=C(CBr)NCCF

atom,x (Å),y (Å),z (Å),x0 (Å),y0 (Å),z0 (Å),Fx (meV/Å),Fy (meV/Å),Fz (meV/Å),work (meV)
O1,1.014,1.444,-0.754,0.970,1.440,-0.743,-807,-751,-221,18
C2,-0.028,0.796,-0.860,-0.070,0.806,-0.811,-790,879,-344,13
C3,-1.263,1.486,-1.548,-1.256,1.481,-1.474,998,-695,998,42
Br4,-2.895,0.426,-1.553,-2.911,0.467,-1.540,83,176,-122,2
N5,-0.237,-0.429,-0.357,-0.210,-0.452,-0.355,2098,-766,964,38
C6,0.892,-1.132,0.343,0.888,-1.110,0.318,-2318,1057,46,16
C7,1.029,-0.740,1.786,0.957,-0.755,1.781,-4559,50,-553,165
F8,-0.183,-1.214,2.437,-0.188,-1.217,2.419,924,160,-269,0
H9,-1.438,2.346,-0.915,-1.472,2.398,-0.940,-251,255,-242,14
H10,-1.026,1.758,-2.566,-0.989,1.711,-2.499,18,57,-57,-3
H11,-1.124,-0.893,-0.343,-1.122,-0.872,-0.363,-286,282,-231,5
H12,1.776,-0.836,-0.092,1.815,-0.803,-0.163,1958,671,-1436,100
H13,0.743,-2.176,0.152,0.768,-2.186,0.203,0,-562,435,14
H14,0.956,0.325,1.961,1.006,0.323,1.917,693,134,-233,22
H15,1.790,-1.247,2.237,1.816,-1.230,2.253,2238,-948,1265,31

Sum of the work: 477 meV. Energy above the relaxed shape: 482 meV

## C[Si](C)(C)[C@H](N)CCN

atom,x (Å),y (Å),z (Å),x0 (Å),y0 (Å),z0 (Å),Fx (meV/Å),Fy (meV/Å),Fz (meV/Å),work (meV)
C1,1.309,-0.867,2.007,1.223,-0.844,2.076,-4149,-3833,728,159
Si2,-0.484,-0.671,1.172,-0.402,-0.756,1.151,1558,-3259,-198,204
C3,-0.905,-2.423,0.474,-0.809,-2.442,0.446,5856,-490,4623,221
C4,-1.779,-0.066,2.297,-1.763,-0.206,2.303,-586,-12918,-4464,886
C5,-0.246,0.421,-0.267,-0.257,0.484,-0.266,412,120,-1247,1
N6,-1.424,0.417,-1.155,-1.487,0.398,-1.065,375,697,2798,107
C7,1.140,0.342,-0.982,1.045,0.351,-1.068,-1852,-166,-1703,160
C8,1.014,1.167,-2.307,1.119,1.258,-2.290,6177,3005,3629,492
N9,0.828,2.670,-1.925,0.823,2.642,-1.926,1054,-1005,1491,11
H10,1.195,-1.561,2.918,1.136,-1.484,2.956,91,1013,-1227,13
H11,1.445,0.062,2.351,1.537,0.144,2.416,1628,3455,1180,255
H12,1.992,-1.337,1.362,2.019,-1.251,1.449,1056,38,-870,-22
H13,-0.869,-3.220,1.338,-0.866,-3.187,1.241,-502,1424,-1733,107
H14,-0.052,-2.709,-0.188,-0.053,-2.778,-0.265,-213,244,554,-30
H15,-1.663,-2.472,-0.122,-1.774,-2.431,-0.062,-5085,-469,-2995,183
H16,-2.130,-0.898,2.962,-1.953,-0.950,3.079,1196,404,150,104
H17,-1.604,0.644,2.765,-1.503,0.732,2.796,2687,11769,7668,772
H18,-2.653,-0.059,1.833,-2.686,-0.048,1.745,-3730,1110,-2835,192
H19,-0.229,1.306,0.289,-0.267,1.478,0.190,-247,2130,394,168
H20,-1.603,1.135,-1.796,-1.526,1.169,-1.720,445,1685,-464,28
H21,-1.511,-0.389,-1.654,-1.500,-0.457,-1.607,-165,-2844,-1238,67
H22,2.046,0.619,-0.373,1.891,0.567,-0.408,-1076,-207,-672,101
H23,1.203,-0.683,-1.370,1.177,-0.682,-1.408,589,-118,422,-16
H24,0.356,0.947,-3.029,0.373,0.944,-3.021,-2910,-1125,-1889,-31
H25,2.044,0.979,-2.798,2.099,1.128,-2.763,-1275,579,438,16
H26,1.495,3.050,-1.127,1.497,2.974,-1.247,-1583,-1444,-2517,204
H27,0.934,3.242,-2.747,0.907,3.246,-2.732,250,203,-22,-3

Sum of the work: 4352 meV. Energy above the relaxed shape: 4106 meV